Conformers of O=S(=O)(N[C@H]1OC[C@H]2CCC[C@@H]21)[C@@H]1CC[C@H]1CCO (calculated, isolated molecules, atoms numbered as in the SMILES, hydrogens last, from a machine-learned potential, ±0.4 kJ/mol):

conformer: shape | relative energy (kJ/mol)
1: O1-S2-N4-C5 52°; S2-N4-C5-O6 80°; O1-S2-C13-C14 178°; C15-C16-C17-C18 171°; C16-C17-C18-O19 -75°; hydrogen bond O19-H···O1 1.87 Å | 0.0
2: O1-S2-N4-C5 4°; S2-N4-C5-O6 155°; O1-S2-C13-C14 57°; C15-C16-C17-C18 173°; C16-C17-C18-O19 64°; hydrogen bond O19-H···O6 1.87 Å | 8.3
3: O1-S2-N4-C5 172°; S2-N4-C5-O6 95°; O1-S2-C13-C14 174°; C15-C16-C17-C18 63°; C16-C17-C18-O19 66°; hydrogen bond O19-H···O1 2.26 Å | 18.2
4: O1-S2-N4-C5 -17°; S2-N4-C5-O6 169°; O1-S2-C13-C14 -40°; C15-C16-C17-C18 171°; C16-C17-C18-O19 58°; hydrogen bond O19-H···O3 2.11 Å | 23.3
5: O1-S2-N4-C5 -53°; S2-N4-C5-O6 -76°; O1-S2-C13-C14 -67°; C15-C16-C17-C18 -76°; C16-C17-C18-O19 60° | 26.2